Tautomers (calculated, isolated molecules, 298.15 K, machine-learned potential, ±0.02 eV)

| tautomer A | tautomer B | ΔH (A to B) (eV) | ΔG (A to B) (eV) |
| --- | --- | --- | --- |
| COC(=O)CC(C)CC(N)=O | COC(=O)CC(C)C=C(N)O | 0.902 | 0.912 |
| COC(=O)CC(C)CC(N)=O | COC(O)=CC(C)CC(=N)O | 1.641 | 1.631 |
| COC(=O)CC(C)CC(N)=O | COC(=O)CC(C)CC(=N)O | 0.582 | 0.592 |
| COC(=O)CC(C)CC(N)=O | COC(O)=CC(C)CC(N)=O | 1.019 | 1.003 |